Geometry and vibrations of CC(C)[C@]12CSCC[C@H]1[C@@H](NC(=O)c1ccc(C#N)cc1N)C2, C18H23N3OS (computed, isolated molecules, Å, at the energy minimum)

Frequencies (harmonic, cm-1): 21, 23, 34, 63, 73, 86, 93, 127, 138, 146, 175, 188, 215, 221, 236, 248, 259, 271, 290, 296, 328, 354, 367, 382, 407, 422, 426, 432, 456, 479, 481, 487, 524, 530, 559, 598, 613, 632, 641, 649, 688, 712, 737, 749, 782, 794, 814, 829, 837, 848, 870, 884, 908, 932, 945, 962, 967, 970, 981, 1006, 1020, 1035, 1057, 1083, 1107, 1114, 1127, 1142, 1150, 1158, 1181, 1187, 1195, 1208, 1223, 1243, 1261, 1266, 1268, 1293, 1297, 1313, 1319, 1328, 1338, 1350, 1358, 1365, 1383, 1390, 1406, 1408, 1425, 1460, 1474, 1486, 1488, 1493, 1501, 1505, 1514, 1519, 1528, 1549, 1592, 1638, 1665, 1707, 2282, 3007, 3027, 3035, 3038, 3054, 3057, 3060, 3072, 3073, 3084, 3100, 3109, 3110, 3112, 3114, 3116, 3123, 3182, 3191, 3222, 3534, 3647, 3688
Zero-point energy: 1012.9 kJ/mol
Entropy at 298.15 K (vibrations below 60 cm^-1 counted as 60): 645.3 J/(mol K)
Rotational constants (GHz): 0.551, 0.107, 0.096

46
CC(C)[C@]12CSCC[C@H]1[C@@H](NC(=O)c1ccc(C#N)cc1N)C2
C 0.6105 3.6893 3.1507
H 0.6268 5.3669 0.9555
N -2.4216 -7.4761 -2.7494
C -0.7139 -3.3509 -0.9443
H -3.1474 -0.7761 -2.7239
H 3.1358 2.6026 1.0005
C -2.2312 -6.3721 -2.4560
O -1.6623 0.0218 -1.7511
C 1.1871 4.4394 0.8404
S 3.4025 0.2624 1.4440
H 0.1428 -3.0874 -0.3385
C 1.7816 0.6595 -0.8136
H -0.5597 -1.4568 0.7847
C 0.7229 1.4557 -0.0666
C -1.9948 -5.0032 -2.0933
C -0.4283 0.6512 0.5906
H -0.2386 -5.4495 -0.9261
H -3.6765 -4.2944 -3.2105
H -0.3940 1.0565 2.7980
C 2.6236 1.8882 1.6437
H 0.1871 2.9104 3.7835
H 1.8061 -1.1572 0.3526
H -0.5148 3.2790 1.3866
C 1.1291 1.9390 1.3621
H 1.6400 3.8591 3.4676
C -1.3241 -0.9167 -1.0312
H 0.8554 -0.0663 2.2198
H 2.8385 2.1609 2.6774
C 0.5427 3.3301 1.6688
H 2.2080 4.6331 1.1701
C -0.9080 -4.6793 -1.2763
H -4.0896 -1.9831 -3.4927
C 2.5066 -0.3998 0.0051
H 2.5197 1.3574 -1.2163
N -0.6927 -0.6959 0.1433
H 1.3099 0.1714 -1.6704
N -3.5092 -1.7181 -2.7184
H 1.2143 4.1960 -0.2213
H -1.3527 1.2237 0.5252
H 0.0579 4.6093 3.3397
C -2.6403 -2.6699 -2.2548
H 0.3597 2.2456 -0.7231
C -2.8461 -4.0191 -2.5749
C -1.5636 -2.3406 -1.4026
H 3.2511 -0.8983 -0.6130
C 0.2496 0.8024 1.9584